# Bond dissociation enthalpies, calculated (isolated molecules, 298.15 K, from a machine-learned potential, ±0.02 eV)

## O=P(O)(O)Oc1ncccc1Br

bond: radicals formed; bond dissociation enthalpy (eV)
- O-P: O=[P](O)Oc1ncccc1Br + hydroxyl radical ([OH]); 5.349
- O-H: [O]P(=O)(O)Oc1ncccc1Br + hydrogen atom ([H]); 5.032
- C-H: O=P(O)(O)Oc1nc[c]cc1Br + hydrogen atom ([H]); 5.002
- C-H: O=P(O)(O)Oc1ncc[c]c1Br + hydrogen atom ([H]); 4.951
- C-H: O=P(O)(O)Oc1n[c]ccc1Br + hydrogen atom ([H]); 4.791
- C-O: [O]P(=O)(O)O + Brc1[c]nccc1; 4.711
- O-P: O=[P](O)O + [O]c1ncccc1Br; 4.259
- C-Br: O=P(O)(O)Oc1[c]cccn1 + bromine atom ([Br]); 3.559

## CC(C)c1ccnc(C(C)(C)C)c1

- C-H: CC(C)c1[c]cnc(C(C)(C)C)c1 + hydrogen atom ([H]); 4.900
- C-H: CC(C)c1[c]c(C(C)(C)C)ncc1 + hydrogen atom ([H]); 4.813
- C-H: CC(C)c1c[c]nc(C(C)(C)C)c1 + hydrogen atom ([H]); 4.611
- C-H: [CH2]C(C)(C)c1cc(C(C)C)ccn1 + hydrogen atom ([H]); 4.438
- C-H: [CH2]C(C)c1ccnc(C(C)(C)C)c1 + hydrogen atom ([H]); 4.409
- C-C: isopropyl radical (C[CH]C) + CC(C)(C)c1c[c]ccn1; 4.363
- C-C: CC(C)c1c[c]ncc1 + tert-butyl radical (C[C](C)C); 4.157
- C-H: C[C](C)c1ccnc(C(C)(C)C)c1 + hydrogen atom ([H]); 3.769
- C-C: methyl radical ([CH3]) + C[CH]c1ccnc(C(C)(C)C)c1; 3.347
- C-C: C[C](C)c1cc(C(C)C)ccn1 + methyl radical ([CH3]); 3.304

## Clc1ccc2ccc(-c3ccccc3)nc2c1

- C-H: Clc1[c]c2nc(-c3ccccc3)ccc2cc1 + hydrogen atom ([H]); 5.057
- C-H: Clc1[c]cc2ccc(-c3ccccc3)nc2c1 + hydrogen atom ([H]); 4.978
- C-C: Clc1ccc2cc[c]nc2c1 + phenyl radical ([c]1ccccc1); 4.926
- C-H: Clc1c[c]c2ccc(-c3ccccc3)nc2c1 + hydrogen atom ([H]); 4.902
- C-H: Clc1ccc2ccc(-c3cc[c]cc3)nc2c1 + hydrogen atom ([H]); 4.894
- C-H: Clc1ccc2ccc(-c3c[c]ccc3)nc2c1 + hydrogen atom ([H]); 4.882
- C-H: Clc1ccc2[c]cc(-c3ccccc3)nc2c1 + hydrogen atom ([H]); 4.879
- C-H: Clc1ccc2c[c]c(-c3ccccc3)nc2c1 + hydrogen atom ([H]); 4.846
- C-H: Clc1ccc2ccc(-c3[c]cccc3)nc2c1 + hydrogen atom ([H]); 4.822
- C-Cl: chlorine atom ([Cl]) + [c]1ccc2ccc(-c3ccccc3)nc2c1; 4.196

## C=CC(OCC=CCO)OC(C)=O

- C-H: [CH]=CC(OCC=CCO)OC(C)=O + hydrogen atom ([H]); 4.866
- C-H: C=[C]C(OCC=CCO)OC(C)=O + hydrogen atom ([H]); 4.840
- C-H: C=CC(OC[C]=CCO)OC(C)=O + hydrogen atom ([H]); 4.730
- C-H: C=CC(OCC=[C]CO)OC(C)=O + hydrogen atom ([H]); 4.709
- O-H: C=CC(OCC=CC[O])OC(C)=O + hydrogen atom ([H]); 4.672
- C-C: vinyl radical ([CH]=C) + CC(=O)O[CH]OCC=CCO; 4.428
- C-O: C=CC([O])OCC=CCO + acetyl radical (C[C]=O); 4.413
- C-C: [CH2]OC(C=C)OC(C)=O + [CH]=CCO; 4.407
- C-C: [CH]=CCOC(C=C)OC(C)=O + [CH2]O; 4.362
- C-H: [CH2]C(=O)OC(C=C)OCC=CCO + hydrogen atom ([H]); 4.362
- C-C: C=CC(O[C]=O)OCC=CCO + methyl radical ([CH3]); 4.097
- C-H: C=C[C](OCC=CCO)OC(C)=O + hydrogen atom ([H]); 3.877
- C-H: C=CC(O[CH]C=CCO)OC(C)=O + hydrogen atom ([H]); 3.667
- C-H: C=CC(OCC=C[CH]O)OC(C)=O + hydrogen atom ([H]); 3.623
- C-O: [CH2]C=CCOC(C=C)OC(C)=O + hydroxyl radical ([OH]); 3.576
- C-O: C=C[CH]OCC=CCO + CC([O])=O; 3.405
- C-O: C=C[CH]OC(C)=O + [O]CC=CCO; 3.369
- C-O: C=CC([O])OC(C)=O + [CH2]C=CCO; 3.198